Enthalpies of isomers, calculated (isolated molecules, 298.15 K, ±2 kJ/mol):

C11H21NO2S

isomer: relative enthalpy (kJ/mol)
- CO[C@@H]1[C@@H](NO)C[C@H]1SC1CCCCC1: 285
- CS(=O)(=O)[C@@]12CCCCC[C@@H]1CCNC2: 71
- CS[C@H]1CCC[C@@H]([C@@H](O)C(N)=O)CCC1: 0

C7H15NO2

- CC/N=C(\CCCO)OC: 120
- CC[C@@H]1CN(CO)CCO1: 117
- CCCC(=O)N(C)CCO: 48
- N[C@@H]1C[C@H](O)CC[C@H]1CO: 45
- CC[C@@H](NC(C)C)C(=O)O: 0